Conformers of O=C(O)C[C@H]1CC[C@@H](O)C1=O, computed (isolated molecules, atoms numbered as in the SMILES, hydrogens last, from a machine-learned potential, ±0.4 kJ/mol)

conformer: shape, relative energy (kJ/mol)
1: O1-C2-O3-H12 -1°; O1-C2-C4-C5 -6°; C2-C4-C5-C6 -58°; C7-C8-O9-H21 130°; hydrogen bond O9-H···O11 2.21 Å, 0.00
2: O1-C2-O3-H12 -1°; O1-C2-C4-C5 -7°; C2-C4-C5-C6 -62°; C7-C8-O9-H21 82°; hydrogen bond O9-H···O1 1.97 Å, 1.04
3: O1-C2-O3-H12 1°; O1-C2-C4-C5 12°; C2-C4-C5-C6 73°; C7-C8-O9-H21 165°, 2.80
4: O1-C2-O3-H12 -1°; O1-C2-C4-C5 -115°; C2-C4-C5-C6 68°; C7-C8-O9-H21 136°; hydrogen bond O9-H···O11 2.22 Å, 3.81
5: O1-C2-O3-H12 1°; O1-C2-C4-C5 -27°; C2-C4-C5-C6 173°; C7-C8-O9-H21 156°, 5.01